# Calculated conformers of NC(=O)c1c(S(=O)(=O)C2CC2)ccnc1S (gas phase, atoms numbered as in the SMILES, hydrogens last, ±0.4 kJ/mol)

{"conformer": "1", "shape": "H17-N1-C2-O3 -10°; N1-C2-C4-C5 -115°; C4-C5-S6-O7 167°; C5-S6-C9-C10 -146°; N14-C15-S16-H26 -6°", "relative_energy_kj_per_mol": 0.0}
{"conformer": "2", "shape": "H17-N1-C2-O3 -165°; N1-C2-C4-C5 -59°; C4-C5-S6-O7 63°; C5-S6-C9-C10 -143°; N14-C15-S16-H26 13°; hydrogen bond N1-H···O7 2.05 Å", "relative_energy_kj_per_mol": 2.2}
{"conformer": "3", "shape": "H17-N1-C2-O3 7°; N1-C2-C4-C5 63°; C4-C5-S6-O7 -64°; C5-S6-C9-C10 141°; N14-C15-S16-H26 164°; hydrogen bond N1-H···O7 2.11 Å", "relative_energy_kj_per_mol": 2.6}
{"conformer": "4", "shape": "H17-N1-C2-O3 -8°; N1-C2-C4-C5 -70°; C4-C5-S6-O7 -177°; C5-S6-C9-C10 164°; N14-C15-S16-H26 -164°; hydrogen bond N1-H···O8 2.21 Å", "relative_energy_kj_per_mol": 7.0}